A relaxed molecule: calculated positions (Å); atoms in the order of the SMILES, hydrogens last

atom x y z
N1 3.708 0.320 0.892
C2 2.695 -0.190 0.675
C3 1.398 -0.804 0.394
C4 0.353 0.260 0.074
C5 -0.977 -0.372 -0.229
O6 -1.190 -1.554 -0.233
C7 -2.119 0.616 -0.555
F8 -1.795 1.338 -1.632
F9 -2.293 1.460 0.467
F10 -3.255 -0.006 -0.787
H11 1.505 -1.495 -0.440
H12 1.089 -1.392 1.255
H13 0.228 0.955 0.905
H14 0.653 0.864 -0.784

Bonds of each atom but hydrogen, with their lengths:
N1: C2 1.155
C2: N1 1.155, C3 1.462
C3: C2 1.462, C4 1.525, H11 1.088, H12 1.087
C4: C3 1.525, C5 1.503, H13 1.091, H14 1.091
C5: C4 1.503, O6 1.201, C7 1.545
O6: C5 1.201
C7: C5 1.545, F8 1.336, F9 1.337, F10 1.316
F8: C7 1.336
F9: C7 1.337
F10: C7 1.316

Double bond: C5=O6
Triple bond: N1#C2

SMILES: N#CCCC(=O)C(F)(F)F